Distorted molecules: calculated positions (Å) and forces (eV/Å, ±0.009); atoms in the order of the SMILES, hydrogens last

C[Si](C)(C)[C@@H]1CC[C@H]1c1ccco1

Energy above the relaxed shape: 10.665 eV

31
positions, forces
C -1.295 3.107 0.656 -1.855 -4.696 -0.718
Si 0.020 1.690 0.362 0.807 4.878 3.882
C 0.763 1.888 -1.176 4.536 -2.395 -5.712
C 1.429 1.699 1.701 -20.159 20.678 0.666
C -0.766 0.236 0.360 -6.543 -7.681 -0.259
C -1.629 -0.388 1.815 -1.357 3.572 -3.694
C -1.147 -1.708 1.213 1.456 -0.591 9.995
C -0.073 -1.153 0.512 5.511 1.084 -4.111
C 0.415 -1.915 -0.827 3.912 2.861 3.817
C 1.647 -2.361 -1.393 -0.593 0.243 2.823
C 1.255 -3.036 -2.644 -7.971 5.759 7.723
C -0.189 -2.800 -2.636 4.064 -1.590 -3.929
O -0.555 -1.942 -1.643 -3.058 -2.990 -3.364
H -1.899 3.061 -0.295 0.152 0.263 1.269
H -1.845 3.227 1.599 -0.190 -0.687 -0.496
H -0.708 3.882 0.624 3.060 4.819 -0.542
H 1.832 1.111 -1.252 -3.092 1.812 0.567
H 0.261 1.548 -2.172 0.420 0.729 1.929
H 1.297 2.798 -1.390 -0.124 0.747 -0.043
H 0.954 1.831 2.631 -1.161 -1.528 1.659
H 1.941 1.113 1.650 18.539 -19.872 -1.612
H 1.668 2.727 1.835 1.867 0.973 -1.257
H -1.690 -0.031 -0.419 2.453 1.307 1.491
H -1.119 0.150 2.562 1.105 -0.530 1.447
H -2.684 0.093 1.857 1.377 -1.668 -0.385
H -0.807 -2.293 2.279 -0.763 0.429 -3.136
H -1.830 -2.231 0.750 -3.435 -2.555 -2.561
H 0.886 -1.015 1.064 -0.890 -0.215 0.154
H 2.641 -2.278 -0.713 -2.411 -0.496 -2.203
H 1.949 -3.429 -3.127 4.907 -3.920 -5.052
H -0.720 -3.175 -3.554 -0.566 1.258 1.653

Bond to hydrogen, length, relaxed length, force on H away from its neighbour:
C1–H14 1.128 1.091 -1.162
C1–H15 1.098 1.093 -0.406
C1–H16 0.973 1.091 5.704
C3–H17 1.324 1.091 -3.593
C3–H18 1.166 1.092 -2.041
C3–H19 1.077 1.090 0.578
C4–H20 1.053 1.091 1.798
C4–H21 0.780 1.091 27.210
C4–H22 1.064 1.091 1.201
C5–H23 1.238 1.094 -3.052
C6–H24 1.052 1.091 1.292
C6–H25 1.160 1.087 -1.958
C7–H26 1.263 1.089 -3.052
C7–H27 0.977 1.088 4.983
C8–H28 1.115 1.093 -0.716
C10–H29 1.207 1.075 -3.260
C11–H30 0.932 1.074 7.922
C12–H31 1.125 1.074 -1.501

O=C(O)CC/C(O)=C/c1ccc([N+](=O)[O-])cc1

Energy above the relaxed shape: 2.477 eV

28
positions, forces
O -0.698 -0.971 -4.067 2.787 -0.806 -0.456
C 0.530 -1.310 -4.121 -5.685 1.230 3.725
O 1.198 -1.214 -5.180 1.270 0.560 -3.280
C 1.208 -1.797 -2.892 3.730 0.647 -1.416
C 0.438 -2.182 -1.730 -2.023 -3.062 2.094
C -0.109 -1.122 -0.876 0.068 2.234 1.934
O -1.033 -0.288 -1.432 0.022 -1.011 -1.722
C 0.330 -0.871 0.413 0.558 -1.079 -1.096
C -0.041 0.233 1.332 3.007 -4.427 0.918
C 0.661 0.156 2.617 -6.181 6.639 -0.966
C 0.265 1.155 3.601 -0.160 -0.968 -4.462
C -0.652 2.188 3.248 2.041 -5.284 -3.144
N -0.945 3.115 4.184 2.788 -0.257 6.685
O -0.394 3.131 5.370 0.360 -1.269 -2.649
O -1.790 3.877 4.017 -4.829 4.187 -2.453
C -1.291 2.071 1.968 -0.222 2.295 2.776
C -1.030 1.095 1.046 -0.469 2.487 0.851
H 0.591 -0.809 -5.851 0.657 -0.454 0.553
H 2.002 -1.067 -2.560 -0.778 -0.266 -0.636
H 1.835 -2.622 -3.250 -0.121 -0.169 0.193
H 1.003 -2.901 -1.044 -0.451 1.053 -1.110
H -0.454 -2.773 -2.056 0.555 0.165 0.069
H -1.162 -0.580 -2.401 0.259 0.599 1.530
H 1.082 -1.635 0.763 -0.840 1.107 -0.198
H 1.272 -0.578 2.821 3.177 -3.523 0.977
H 0.767 1.200 4.478 1.157 0.090 2.745
H -1.994 2.873 1.816 -0.294 -0.067 -0.515
H -1.493 1.250 0.114 -0.381 -0.648 -0.945

Bond to hydrogen, length, relaxed length, force on H away from its neighbour:
O3–H18 0.991 0.967 -0.962
C4–H19 1.129 1.092 -0.907
C4–H20 1.096 1.089 -0.005
C5–H21 1.143 1.088 -1.551
C5–H22 1.119 1.092 -0.550
O7–H23 1.020 0.972 -1.657
C8–H24 1.128 1.082 -1.372
C10–H25 0.977 1.082 4.840
C11–H26 1.012 1.079 2.958
C16–H27 1.077 1.079 0.215
C17–H28 1.052 1.076 0.909